Conformers (computed, gas phase, atoms numbered as in the SMILES, hydrogens last, ±0.1 kcal/mol):

CSc1cc2cccc([N+](=O)[O-])c2[nH]1:

conformer,shape,relative energy (kcal/mol)
1,C1-S2-C3-C4 0°; C8-C9-N10-O11 0°; hydrogen bond N14-H···O12 2.14 Å,0.00
2,C1-S2-C3-C4 -103°; C8-C9-N10-O11 -180°; hydrogen bond N14-H···O11 2.17 Å,0.16

C#C[C@@H](F)CCF:

conformer,shape,relative energy (kcal/mol)
1,C2-C3-C5-C6 178°; C3-C5-C6-F7 -64°,0.00
2,C2-C3-C5-C6 64°; C3-C5-C6-F7 62°,0.37
3,C2-C3-C5-C6 180°; C3-C5-C6-F7 -177°,1.35
4,C2-C3-C5-C6 63°; C3-C5-C6-F7 177°,1.83
5,C2-C3-C5-C6 75°; C3-C5-C6-F7 -69°,2.76

CCN1C[C@@H](S(C)(=O)=O)CC1=O:

conformer,shape,relative energy (kcal/mol)
1,C1-C2-N3-C4 -78°; C4-C5-S6-C7 62°,0.00
2,C1-C2-N3-C4 -74°; C4-C5-S6-C7 -177°,0.27
3,C1-C2-N3-C4 75°; C4-C5-S6-C7 -177°,0.46
4,C1-C2-N3-C4 -77°; C4-C5-S6-C7 -178°,1.08

CC(C)(C[Si](C)(C)C)c1[nH]ncc1C(F)F:

conformer,shape,relative energy (kcal/mol)
1,C1-C2-C4-Si5 -169°; C2-C4-Si5-C6 -174°; C1-C2-C9-N10 -135°; C12-C13-C14-F15 108°,0.00
2,C1-C2-C4-Si5 -176°; C2-C4-Si5-C6 -66°; C1-C2-C9-N10 -121°; C12-C13-C14-F15 -118°,0.52
3,C1-C2-C4-Si5 -71°; C2-C4-Si5-C6 -67°; C1-C2-C9-N10 11°; C12-C13-C14-F15 32°,0.63
4,C1-C2-C4-Si5 -57°; C2-C4-Si5-C6 85°; C1-C2-C9-N10 158°; C12-C13-C14-F15 113°,1.02
5,C1-C2-C4-Si5 179°; C2-C4-Si5-C6 47°; C1-C2-C9-N10 67°; C12-C13-C14-F15 100°,1.25

C[C@@H](Oc1nccs1)S(C)(=O)=O:

conformer,shape,relative energy (kcal/mol)
1,C1-C2-O3-C4 -141°; C2-O3-C4-N5 -1°; C1-C2-S9-C10 -174°,0.00
2,C1-C2-O3-C4 -89°; C2-O3-C4-N5 -2°; C1-C2-S9-C10 -177°,0.71
3,C1-C2-O3-C4 -91°; C2-O3-C4-N5 5°; C1-C2-S9-C10 -68°,1.34

COC(=O)[C@@](O)(CCO)OC:

conformer,shape,relative energy (kcal/mol)
1,C1-O2-C3-O4 0°; O2-C3-C5-O6 180°; C3-C5-O6-H15 -4°; C3-C5-C7-C8 -171°; C5-C7-C8-O9 75°; hydrogen bond O6-H···O4 1.99 Å; hydrogen bond O9-H···O6 2.04 Å,0.00
2,C1-O2-C3-O4 2°; O2-C3-C5-O6 -178°; C3-C5-O6-H15 -18°; C3-C5-C7-C8 63°; C5-C7-C8-O9 58°; hydrogen bond O6-H···O4 2.04 Å; hydrogen bond O9-H···O10 2.11 Å,2.09
3,C1-O2-C3-O4 0°; O2-C3-C5-O6 -45°; C3-C5-O6-H15 158°; C3-C5-C7-C8 174°; C5-C7-C8-O9 63°; hydrogen bond O6-H···O9 1.90 Å,2.13
4,C1-O2-C3-O4 0°; O2-C3-C5-O6 -179°; C3-C5-O6-H15 -6°; C3-C5-C7-C8 -176°; C5-C7-C8-O9 177°; hydrogen bond O6-H···O4 2.00 Å,2.17
5,C1-O2-C3-O4 0°; O2-C3-C5-O6 -178°; C3-C5-O6-H15 -7°; C3-C5-C7-C8 -175°; C5-C7-C8-O9 177°; hydrogen bond O6-H···O4 2.01 Å,2.32